Heats of reaction, computed (isolated molecules, 298.15 K, ±0.5 kcal/mol)

reaction	type	ΔH (kcal/mol)
NCCC(F)F + methane (C) ⇌ CC(F)F + ethylamine (CCN)	exchange of groups with methane	2.6
COC(O)(CCF)OC + methane (C) ⇌ CCCF + COC(O)OC	exchange of groups with methane	7.2